Geometry and vibrations, calculated (gas phase, Å, at the energy minimum):

C=C[C@@H]1CC[C@H]1C(=O)OCSC, C9H14O2S

Harmonic vibrations (cm^-1): 9, 45, 57, 58, 82, 100, 156, 169, 191, 236, 276, 325, 351, 383, 438, 478, 591, 651, 707, 727, 745, 776, 818, 830, 912, 939, 941, 950, 962, 979, 991, 1001, 1018, 1034, 1051, 1107, 1120, 1164, 1199, 1227, 1246, 1261, 1268, 1275, 1300, 1322, 1337, 1345, 1364, 1407, 1460, 1469, 1478, 1491, 1494, 1512, 1691, 1796, 3048, 3058, 3064, 3083, 3089, 3093, 3127, 3134, 3138, 3146, 3147, 3152, 3162, 3237
Zero-point energy: 568.1 kJ/mol
Entropy at 298.15 K (vibrations below 60 cm^-1 counted as 60): 494.3 J/(mol K)
Rotational constants (GHz): 1.421, 0.400, 0.353

26
C=C[C@@H]1CC[C@H]1C(=O)OCSC
H 1.677 -2.424 -0.381
S -3.286 1.934 -0.917
C -1.573 1.720 -1.385
O -0.947 0.621 -0.718
C 1.989 -0.999 2.145
H -3.819 0.540 -2.811
H 0.031 -0.728 3.263
C -3.969 0.480 -1.735
C 0.273 -0.301 1.064
C 1.776 -0.515 0.689
H 3.074 -1.798 -2.270
C 2.864 -1.094 -1.478
C 2.100 -1.425 -0.436
C -0.367 0.913 0.470
H -3.515 -0.426 -1.344
H -1.501 1.492 -2.444
H 0.892 0.769 2.838
H -5.035 0.465 -1.525
H 3.298 -0.107 -1.560
H -0.303 -1.191 0.814
H 1.867 -2.080 2.208
H 2.917 -0.712 2.632
H -1.056 2.646 -1.149
O -0.329 2.020 0.939
C 0.694 -0.259 2.541
H 2.248 0.459 0.548

CCc1nccc(CO)n1, C7H10N2O

Harmonic vibrations (cm^-1): 22, 52, 124, 180, 186, 240, 291, 388, 417, 444, 477, 570, 623, 631, 749, 800, 817, 839, 932, 1004, 1008, 1022, 1037, 1073, 1094, 1117, 1140, 1203, 1259, 1268, 1278, 1315, 1337, 1364, 1406, 1437, 1469, 1488, 1493, 1507, 1513, 1519, 1614, 1631, 3013, 3041, 3044, 3072, 3115, 3128, 3137, 3178, 3207, 3693
Zero-point energy: 436.7 kJ/mol
Entropy at 298.15 K (vibrations below 60 cm^-1 counted as 60): 405.4 J/(mol K)
Rotational constants (GHz): 1.982, 1.051, 0.731

20
CCc1nccc(CO)n1
C 0.587 -0.025 -0.722
H 2.751 -1.402 1.252
C -0.616 -1.063 -2.636
H -1.562 -1.035 -2.095
H -0.828 -0.988 -3.700
H -0.518 1.813 2.970
H -0.190 1.038 -2.377
H -0.140 -2.024 -2.447
C -0.058 0.430 1.423
H -1.871 1.604 0.694
O -2.070 1.750 1.629
C 1.875 -0.838 0.959
H 1.235 0.045 -2.729
C -1.053 1.098 2.338
C 1.040 -0.277 1.904
C 0.293 0.081 -2.186
N -0.285 0.553 0.119
N 1.662 -0.721 -0.357
H -1.483 0.339 2.998
H 1.229 -0.378 2.963